Electron affinities of radicals, computed (gas phase, 298.15 K, ±1.9 kJ/mol):

radical	anion	electron affinity (kJ/mol)
C=C(C)[CH]S(C)(=O)=O	C=C(C)[CH-]S(C)(=O)=O	198.2
[CH2]S(=O)(=O)CC(=C)C	C=C(C)CS([CH2-])(=O)=O	222.1